Geometry and vibrations, computed (gas phase, Å, at the energy minimum):

NC(=O)N1CCN(C(=O)O)CC1, C6H11N3O3:

Harmonic vibrations (cm^-1): 24, 55, 86, 110, 120, 314, 330, 351, 362, 425, 451, 460, 502, 539, 551, 564, 599, 603, 626, 751, 761, 778, 789, 853, 949, 954, 1022, 1062, 1070, 1086, 1123, 1175, 1209, 1225, 1232, 1287, 1321, 1327, 1349, 1369, 1387, 1408, 1413, 1464, 1478, 1487, 1490, 1505, 1521, 1634, 1755, 1785, 3042, 3046, 3056, 3060, 3148, 3150, 3157, 3169, 3579, 3692, 3814
Zero-point energy: 502.5 kJ/mol
Entropy at 298.15 K (vibrations below 60 cm^-1 counted as 60): 435.2 J/(mol K)
Rotational constants (GHz): 2.300, 0.562, 0.487

23
C6H11N3O3
H -1.0921 1.7877 -1.2244
C -1.0789 -1.9178 0.8955
H 2.4498 -0.2971 -0.6605
C -1.1046 0.5440 0.5533
H 1.3653 -1.6185 1.2256
C 0.9767 -0.6641 0.8861
H 1.3605 0.1356 1.5227
O 2.7095 1.8814 -1.1195
N 0.7257 0.8194 -1.0269
H -2.9334 -1.2143 1.4194
H -2.8299 -2.8380 0.9900
C 1.3597 2.0054 -1.1768
H 3.0384 2.7740 -1.2678
N -2.4647 -1.9090 0.8645
H -2.1843 0.4848 0.6442
N -0.4749 -0.6861 1.0187
H -0.7547 1.3640 1.1835
O -0.4497 -2.9573 0.8102
O 0.8194 3.0755 -1.3647
H -1.1307 0.0368 -1.5351
C 1.3755 -0.3988 -0.5596
C -0.7206 0.8220 -0.8959
H 1.0382 -1.2297 -1.1824

C=C[C@H](NC(C)=O)S/C=C/Br, C7H10BrNOS:

Harmonic vibrations (cm^-1): 18, 36, 57, 66, 73, 101, 117, 162, 210, 228, 262, 314, 347, 365, 411, 494, 508, 596, 617, 643, 729, 778, 796, 845, 940, 946, 956, 965, 1007, 1012, 1058, 1138, 1173, 1196, 1243, 1260, 1296, 1323, 1336, 1406, 1463, 1478, 1496, 1531, 1602, 1694, 1753, 3054, 3126, 3133, 3149, 3157, 3158, 3184, 3220, 3247, 3626
Zero-point energy: 419.3 kJ/mol
Entropy at 298.15 K (vibrations below 60 cm^-1 counted as 60): 502.5 J/(mol K)
Rotational constants (GHz): 1.164, 0.340, 0.282

21
C7H10BrNOS
C -1.4990 -1.3151 0.8846
C -0.2833 0.0766 -1.1374
H 2.4263 0.7773 1.6847
H 1.1661 -0.6297 -2.6382
N 0.7179 0.3813 -0.1544
C 0.2890 -0.0034 -2.5156
H -1.1259 1.2423 -3.4494
O -0.6400 1.7392 1.0490
C -1.0054 -2.1365 1.8080
H -1.0441 0.8491 -1.0665
H -0.3255 -2.9459 1.5914
C -0.2455 0.6239 -3.5599
H 1.5173 -0.2267 -0.1005
C 1.4683 1.1682 2.0203
H -2.1585 -0.4964 1.1421
S -1.0884 -1.5552 -0.8056
Br -1.4664 -1.9831 3.6261
C 0.4123 1.1371 0.9471
H 1.1136 0.5718 2.8602
H 1.5889 2.1924 2.3612
H 0.1822 0.5329 -4.5471

C=C[C@H](NC(C)=O)S/C=C\Br, C7H10BrNOS:

Harmonic vibrations (cm^-1): 20, 28, 55, 58, 70, 84, 104, 138, 181, 252, 347, 355, 396, 410, 460, 485, 534, 615, 625, 636, 662, 677, 800, 839, 918, 949, 958, 967, 1010, 1014, 1060, 1125, 1170, 1178, 1249, 1264, 1310, 1324, 1337, 1408, 1464, 1480, 1495, 1540, 1611, 1695, 1742, 3060, 3120, 3147, 3148, 3149, 3157, 3164, 3238, 3247, 3640
Zero-point energy: 419.7 kJ/mol
Entropy at 298.15 K (vibrations below 60 cm^-1 counted as 60): 504.3 J/(mol K)
Rotational constants (GHz): 1.024, 0.323, 0.264

21
C7H10BrNOS
H 1.0914 -2.6774 -1.5249
H -1.7786 -1.2497 3.6009
H 0.6238 1.3204 0.3221
H 1.4895 -3.1503 0.1393
H 2.7245 -2.4237 -0.8792
N 0.3395 -0.3811 -0.7674
S -1.7317 0.8457 0.5160
H -1.0060 1.4866 -2.3000
C -0.1237 0.9212 -0.3591
C 1.3179 -1.0504 -0.0939
H -0.1711 -0.8625 -1.4866
C -1.2456 -0.1285 1.8796
H -0.1795 -0.2576 2.0283
Br -3.9593 -0.5038 2.5779
H 1.0023 3.3422 -0.9073
C -0.3122 1.8253 -1.5376
O 1.8819 -0.5793 0.8789
C -2.0958 -0.6797 2.7437
C 1.6641 -2.4116 -0.6396
H 0.1539 3.6226 -2.5262
C 0.3145 2.9917 -1.6646